**Effects of one substituent (calculated, isolated molecules, 298.15 K, machine-learned potential, ±2 kJ/mol)**

Bond dissociation enthalpy

substituent	molecule	product	bond dissociation enthalpy (kJ/mol)
methylthio	CSc1ccc(NC(C)=O)nc1	CSc1[c]cc(NC(C)=O)nc1 + [H]	468
aminomethyl	CC(=O)Nc1ccc(CN)cn1	CC(=O)Nc1c[c]c(CN)cn1 + [H]	470
acetamido	CC(=O)Nc1ccc(NC(C)=O)nc1	CC(=O)Nc1[c]cc(NC(C)=O)nc1 + [H]	472
trifluoromethyl	CC(=O)Nc1ccc(C(F)(F)F)cn1	CC(=O)Nc1c[c]c(C(F)(F)F)cn1 + [H]	476
acetoxy	CC(=O)Nc1ccc(OC(C)=O)cn1	CC(=O)Nc1c[c]c(OC(C)=O)cn1 + [H]	479

substituent	molecule	product	bond dissociation enthalpy (kJ/mol)
carboxy	CSCC(=O)Nc1cccc(C(=O)O)c1	CS[CH]C(=O)Nc1cccc(C(=O)O)c1 + [H]	373
tert-butyl	CSCC(=O)Nc1cccc(C(C)(C)C)c1	CS[CH]C(=O)Nc1cccc(C(C)(C)C)c1 + [H]	373
ethynyl	C#Cc1cccc(NC(=O)CSC)c1	C#Cc1cccc(NC(=O)[CH]SC)c1 + [H]	374
vinyl	C=Cc1cccc(NC(=O)CSC)c1	C=Cc1cccc(NC(=O)[CH]SC)c1 + [H]	374
dimethylamino	CSCC(=O)Nc1cccc(N(C)C)c1	CS[CH]C(=O)Nc1cccc(N(C)C)c1 + [H]	379

Oxime formation with NO

substituent	molecule	product	reaction enthalpy (kJ/mol)
acetoxy	CC(=O)OCC(CC=O)B(O)O	CC(=O)OCC(CC=NO)B(O)O + O	-54
H	CC(CC=O)B(O)O	CC(CC=NO)B(O)O + O	-51
carboxymethyl	O=CCC(CCC(=O)O)B(O)O	O=C(O)CCC(CC=NO)B(O)O + O	-44
hydroxymethyl	O=CCC(CCO)B(O)O	OCCC(CC=NO)B(O)O + O	-42
vinyl	C=CCC(CC=O)B(O)O	C=CCC(CC=NO)B(O)O + O	-42